Reaction thermochemistry (computed, isolated molecules, 298.15 K, ±0.03 eV):

{"reaction": "COc1ccc(C2COOC2)cc1 + chlorine (ClCl) -> COc1ccc(C2(Cl)COOC2)cc1 + hydrogen chloride (Cl)", "type": "chlorination of a saturated carbon", "delta_h_ev": -1.163, "gibbs_energy_of_reaction_ev": -1.126}
{"reaction": "COc1ccc(C2COOC2)cc1 + chlorine (ClCl) -> COc1ccc(C2COOC2)c(Cl)c1 + hydrogen chloride (Cl)", "type": "chlorination of the aromatic ring", "delta_h_ev": -1.261, "gibbs_energy_of_reaction_ev": -1.234}
{"reaction": "COc1ccc(C2COOC2)cc1 + chlorine (ClCl) -> COc1ccc(C2COOC2)cc1Cl + hydrogen chloride (Cl)", "type": "chlorination of the aromatic ring", "delta_h_ev": -1.195, "gibbs_energy_of_reaction_ev": -1.171}
{"reaction": "COc1ccc(C2COOC2)cc1 + nitric acid (O[N+](=O)[O-]) -> COc1ccc(C2COOC2)cc1[N+](=O)[O-] + water (O)", "type": "nitration of the aromatic ring with nitric acid", "delta_h_ev": -1.069, "gibbs_energy_of_reaction_ev": -1.012}
{"reaction": "C=CCC(=O)CCO + bromine (BrBr) -> O=C(CCO)CC(Br)CBr", "type": "addition of bromine to the C=C bond", "delta_h_ev": -1.268, "gibbs_energy_of_reaction_ev": -0.749}
{"reaction": "C=CCC(=O)CCO + methanol (CO) -> C=CCC(O)(CCO)OC", "type": "addition of methanol to the carbonyl group", "delta_h_ev": -0.429, "gibbs_energy_of_reaction_ev": 0.163}
{"reaction": "C=CCC(=O)CCO + hydroxylamine (NO) -> C=CCC(CCO)=NO + water (O)", "type": "oxime formation", "delta_h_ev": -0.439, "gibbs_energy_of_reaction_ev": -0.358}
{"reaction": "C=CCC(=O)CCO + hydrogen cyanide (C#N) -> C=CCC(O)(C#N)CCO", "type": "addition of hydrogen cyanide to the carbonyl group", "delta_h_ev": -0.540, "gibbs_energy_of_reaction_ev": -0.034}
{"reaction": "N#CCC(=O)C(=O)CC(F)F + hydrogen cyanide (C#N) -> N#CCC(O)(C#N)C(=O)CC(F)F", "type": "addition of hydrogen cyanide to the carbonyl group", "delta_h_ev": -0.540, "gibbs_energy_of_reaction_ev": -0.021}
{"reaction": "N#CCC(=O)C(=O)CC(F)F + methylamine (CN) -> CN=C(CC#N)C(=O)CC(F)F + water (O)", "type": "imine formation with methylamine", "delta_h_ev": -0.324, "gibbs_energy_of_reaction_ev": -0.248}
{"reaction": "N#CCC(=O)C(=O)CC(F)F + hydrogen cyanide (C#N) -> N#CCC(=O)C(O)(C#N)CC(F)F", "type": "addition of hydrogen cyanide to the carbonyl group", "delta_h_ev": -0.528, "gibbs_energy_of_reaction_ev": -0.001}
{"reaction": "N#CCC(=O)C(=O)CC(F)F + water (O) -> NC(=O)CC(=O)C(=O)CC(F)F", "type": "addition of water to the C≡N bond", "delta_h_ev": -0.950, "gibbs_energy_of_reaction_ev": -0.451}